Deprotonation enthalpies of C=CCC(=O)OC(C=C)c1ccc([N+](=O)[O-])cc1, calculated (isolated molecules, 298.15 K, from a machine-learned potential, ±3 kJ/mol):

ion formed: atom; deprotonation enthalpy (kJ/mol)
- C=C[CH-]C(=O)OC(C=C)c1ccc([N+](=O)[O-])cc1: C; 1442.8